## Enthalpies of homolysis of Cc1c[nH]c2cc(O)ccc12 (calculated, gas phase, 298.15 K, ±0.5 kcal/mol)

bond: radicals formed | enthalpy of homolysis (kcal/mol)
- C-C: [CH3] + Oc1ccc2[c]c[nH]c2c1 | 110.5
- C-O: Cc1c[nH]c2c[c]ccc12 + [OH] | 110.8
- C-H: [CH2]c1c[nH]c2cc(O)ccc12 + [H] | 88.8
- C-H: Cc1[c][nH]c2cc(O)ccc12 + [H] | 119.3
- N-H: CC1=C[N]c2cc(O)ccc21 + [H] | 87.9
- C-H: Cc1c[nH]c2[c]c(O)ccc12 + [H] | 114.5
- O-H: Cc1c[nH]c2cc([O])ccc12 + [H] | 82.2
- C-H: Cc1c[nH]c2cc(O)[c]cc12 + [H] | 113.5
- C-H: Cc1c[nH]c2cc(O)c[c]c12 + [H] | 113.1